Conformers of CC(=O)c1cncc(O)c1, calculated (gas phase, atoms numbered as in the SMILES, hydrogens last, ±0.1 kcal/mol)

conformer: shape | ΔE (kcal/mol)
- 1: C1-C2-C4-C5 1°; C7-C8-O9-H16 -179° | 0.00
- 2: C1-C2-C4-C5 0°; C7-C8-O9-H16 -1° | 0.37
- 3: C1-C2-C4-C5 179°; C7-C8-O9-H16 1° | 1.08
- 4: C1-C2-C4-C5 179°; C7-C8-O9-H16 -179° | 1.85